Electron affinities of radicals, calculated (gas phase, 298.15 K, ±2 kJ/mol)

radical,anion,electron affinity (kJ/mol)
COC(=O)[CH]N(C)C,COC(=O)[CH-]N(C)C,103
COC(=O)[CH]NC(C)=O,COC(=O)[CH-]NC(C)=O,157
[CH2]C(=O)NCC(=O)OC,[CH2-]C(=O)NCC(=O)OC,166
COC(=O)C[N]C(C)=O,COC(=O)C[N-]C(C)=O,277
COC(=O)[CH]C(=O)OCc1ccccc1,COC(=O)[CH-]C(=O)OCc1ccccc1,282
COC(=O)[CH]C(=O)OC[N+](=O)[O-],COC(=O)[CH-]C(=O)OC[N+](=O)[O-],320